## Bond strengths, computed (isolated molecules, 298.15 K, from a machine-learned potential, ±0.5 kcal/mol)

### NC(=O)C(Cc1ccco1)C(=O)O

bond  radicals formed                                  bond dissociation enthalpy (kcal/mol)
C-C   NC(=O)[CH]C(=O)O + [CH2]c1ccco1                  67.4
C-C   N[C]=O + O=C(O)[CH]Cc1ccco1                      82.1
C-H   NC(=O)C([CH]c1ccco1)C(=O)O + hydrogen atom, [H]  85.9
C-C   NC(=O)[CH]Cc1ccco1 + O=[C]O                      87.8
C-H   NC(=O)[C](Cc1ccco1)C(=O)O + hydrogen atom, [H]   88.7
C-N   amino radical, [NH2] + O=[C]C(Cc1ccco1)C(=O)O    103.5
C-O   NC(=O)C([C]=O)Cc1ccco1 + hydroxyl radical, [OH]  110.9
O-H   NC(=O)C(Cc1ccco1)C([O])=O + hydrogen atom, [H]   111.9
C-C   [CH2]C(C(N)=O)C(=O)O + [c]1ccco1                 114.4
N-H   [NH]C(=O)C(Cc1ccco1)C(=O)O + hydrogen atom, [H]  115.5
C-H   NC(=O)C(Cc1cc[c]o1)C(=O)O + hydrogen atom, [H]   120.1
C-H   NC(=O)C(Cc1c[c]co1)C(=O)O + hydrogen atom, [H]   120.2
C-H   NC(=O)C(Cc1[c]cco1)C(=O)O + hydrogen atom, [H]   120.5

### NC(=O)CC(C(=O)O)C1CO1

bond  radicals formed                                bond dissociation enthalpy (kcal/mol)
C-C   [CH2]C(N)=O + O=C(O)[CH]C1CO1                  80.4
C-C   NC(=O)C[CH]C1CO1 + O=[C]O                      87.8
C-C   NC(=O)C[CH]C(=O)O + [CH]1CO1                   88.6
C-H   NC(=O)C[C](C(=O)O)C1CO1 + hydrogen atom, [H]   89.7
C-C   N[C]=O + [CH2]C(C(=O)O)C1CO1                   90.6
C-H   NC(=O)[CH]C(C(=O)O)C1CO1 + hydrogen atom, [H]  94.7
C-N   amino radical, [NH2] + O=[C]CC(C(=O)O)C1CO1    101.3
C-H   NC(=O)CC(C(=O)O)C1[CH]O1 + hydrogen atom, [H]  104.1
C-H   NC(=O)CC([C]1CO1)C(=O)O + hydrogen atom, [H]   104.5
C-O   NC(=O)CC([C]=O)C1CO1 + hydroxyl radical, [OH]  111.7
O-H   NC(=O)CC(C([O])=O)C1CO1 + hydrogen atom, [H]   112.3
N-H   [NH]C(=O)CC(C(=O)O)C1CO1 + hydrogen atom, [H]  113.7

### NC(=O)CC(Cl)C(=O)O

bond  radicals formed                             bond dissociation enthalpy (kcal/mol)
C-Cl  NC(=O)C[CH]C(=O)O + chlorine atom, [Cl]     73.5
C-C   [CH2]C(N)=O + O=C(O)[CH]Cl                  79.9
C-C   NC(=O)C[CH]Cl + O=[C]O                      87.5
C-C   N[C]=O + [CH2]C(Cl)C(=O)O                   88.1
C-H   NC(=O)C[C](Cl)C(=O)O + hydrogen atom, [H]   89.0
C-H   NC(=O)[CH]C(Cl)C(=O)O + hydrogen atom, [H]  96.0
C-N   amino radical, [NH2] + O=[C]CC(Cl)C(=O)O    100.5
C-O   NC(=O)CC(Cl)[C]=O + hydroxyl radical, [OH]  110.6
O-H   NC(=O)CC(Cl)C([O])=O + hydrogen atom, [H]   111.1
N-H   [NH]C(=O)CC(Cl)C(=O)O + hydrogen atom, [H]  113.0

### NC(CCl)C(=O)O

bond  radicals formed                        bond dissociation enthalpy (kcal/mol)
C-C   N[CH]C(=O)O + [CH2]Cl                  68.9
C-H   N[C](CCl)C(=O)O + hydrogen atom, [H]   78.6
C-N   amino radical, [NH2] + O=C(O)[CH]CCl   81.9
C-C   N[CH]CCl + O=[C]O                      81.9
C-Cl  [CH2]C(N)C(=O)O + chlorine atom, [Cl]  85.2
C-H   NC([CH]Cl)C(=O)O + hydrogen atom, [H]  98.3
N-H   [NH]C(CCl)C(=O)O + hydrogen atom, [H]  102.0
O-H   NC(CCl)C([O])=O + hydrogen atom, [H]   109.6
C-O   NC([C]=O)CCl + hydroxyl radical, [OH]  110.2